Reaction enthalpies from bond strengths (computed, gas phase, 298.15 K, bond dissociation enthalpies in kJ/mol, ±2 kJ/mol):

C#CCN1C=CC=CC1 + Cl -> ClCN1C=CC=CC1 + C#C; broken C-C in C#CCN1C=CC=CC1 473, Cl-H in Cl 431; formed C-Cl in ClCN1C=CC=CC1 326, C-H in C#C 557; ΔH 904 - 883 = 21 kJ/mol